## Calculated deprotonation enthalpies of CC(C)CC=CC(=O)CO (isolated molecules, 298.15 K, from a machine-learned potential, ±0.5 kcal/mol)

ion formed: atom; deprotonation enthalpy (kcal/mol)
CC(C)CC=CC(=O)[CH-]O: C; 355.8
CC(C)CC=CC(=O)C[O-]: O; 368.4